Computed positions (bohr), relaxed positions (bohr), forces (hartree/bohr, ±0.00018) and work on the way back, half of force times distance (hartree), distorted molecules. Atoms in the order of the SMILES, hydrogens last

## CC(C)BC[Si](C)(C)C

{"atoms": ["C", "C", "C", "B", "C", "Si", "C", "C", "C", "H", "H", "H", "H", "H", "H", "H", "H", "H", "H", "H", "H", "H", "H", "H", "H", "H", "H", "H"],
 "positions": [[-2.419, 1.464, 4.648], [-0.822, 2.729, 2.603], [0.322, 5.198, 3.631], [1.612, 0.936, 1.902], [2.264, 0.817, -1.075], [0.538, -1.971, -2.509], [-2.932, -1.326, -2.566], [1.699, -2.408, -5.813], [1.182, -4.889, -0.63], [-3.927, 2.713, 5.299], [-1.25, 0.985, 6.277], [-3.295, -0.278, 3.978], [-2.033, 3.223, 1.0], [-1.17, 6.457, 4.292], [1.412, 6.202, 2.2], [1.57, 4.817, 5.23], [2.625, -0.055, 3.311], [4.267, 0.411, -1.356], [1.703, 2.429, -2.243], [-3.7, -1.115, -0.665], [-3.943, -2.869, -3.486], [-3.348, 0.406, -3.604], [0.723, -3.976, -6.731], [3.719, -2.817, -5.845], [1.38, -0.716, -6.945], [0.3, -6.534, -1.504], [0.453, -4.722, 1.291], [3.207, -5.251, -0.497]],
 "relaxed_positions": [[-2.419, 1.464, 4.648], [-0.822, 2.729, 2.603], [0.322, 5.198, 3.631], [1.474, 1.071, 1.711], [2.264, 0.817, -1.075], [0.538, -1.971, -2.509], [-2.932, -1.326, -2.566], [1.699, -2.408, -5.813], [1.182, -4.889, -0.63], [-3.927, 2.713, 5.299], [-1.25, 0.985, 6.277], [-3.295, -0.278, 3.978], [-2.033, 3.223, 1.0], [-1.17, 6.457, 4.292], [1.412, 6.202, 2.2], [1.57, 4.817, 5.23], [2.625, -0.055, 3.311], [4.267, 0.411, -1.356], [1.703, 2.429, -2.243], [-3.7, -1.115, -0.665], [-3.943, -2.869, -3.486], [-3.348, 0.406, -3.604], [0.723, -3.976, -6.731], [3.719, -2.817, -5.845], [1.38, -0.716, -6.945], [0.3, -6.534, -1.504], [0.453, -4.722, 1.291], [3.207, -5.251, -0.497]],
 "forces": [[-0.0027, 0.0025, 0.0009], [0.0218, -0.016, 0.0098], [-0.0008, -0.0012, 0.0001], [-0.0716, 0.0705, -0.1033], [0.0033, -0.0103, 0.0284], [0.0018, 0.0022, 0.001], [0.0, -0.0004, 0.0003], [-0.0002, -0.001, -0.0003], [-0.0001, 0.0, -0.0002], [-0.001, -0.0002, 0.0007], [-0.0003, 0.0001, 0.0005], [-0.0001, -0.0001, -0.0001], [0.0048, -0.0044, -0.0021], [-0.0002, 0.0008, 0.0004], [0.0001, -0.0003, -0.0002], [0.0, 0.0005, 0.0003], [0.0446, -0.0436, 0.0617], [0.0016, -0.0003, -0.0043], [-0.0005, 0.0015, 0.0065], [0.0001, 0.0001, 0.0001], [-0.0003, -0.0002, -0.0003], [-0.0001, 0.0002, -0.0001], [0.0, 0.0001, -0.0002], [-0.0001, 0.0001, 0.0002], [-0.0001, 0.0002, -0.0001], [0.0, -0.0003, 0.0003], [-0.0004, -0.0003, 0.0003], [0.0002, -0.0001, -0.0001]],
 "work": [[0.0], [0.0], [0.0], [0.0196], [0.0], [0.0], [0.0], [0.0], [0.0], [0.0], [0.0], [0.0], [0.0], [0.0], [0.0], [0.0], [0.0], [0.0], [0.0], [0.0], [0.0], [0.0], [0.0], [0.0], [0.0], [0.0], [0.0], [0.0]]}

Sum of the work: 0.0196 hartree. Energy above the relaxed shape: 0.0182 hartree

## CC(=O)c1ccnc(C#N)n1

{"atoms": ["C", "C", "O", "C", "C", "C", "N", "C", "C", "N", "N", "H", "H", "H", "H", "H"],
 "positions": [[-0.726, -3.845, -3.044], [-1.232, -3.171, -0.311], [-2.282, -4.627, 1.163], [-0.367, -0.625, 0.627], [-0.855, 0.118, 3.068], [-0.044, 2.505, 3.815], [1.153, 4.129, 2.175], [1.409, 3.21, -0.136], [2.715, 4.858, -1.975], [3.601, 6.238, -3.453], [0.701, 0.961, -1.12], [1.191, -3.672, -3.421], [-1.405, -5.744, -3.384], [-1.625, -2.452, -4.208], [-1.738, -1.141, 4.381], [-0.267, 3.215, 5.649]],
 "relaxed_positions": [[-0.753, -3.811, -3.016], [-1.252, -3.16, -0.31], [-2.276, -4.575, 1.17], [-0.424, -0.585, 0.604], [-0.851, 0.13, 3.095], [-0.031, 2.517, 3.793], [1.113, 4.077, 2.172], [1.413, 3.184, -0.161], [2.646, 4.854, -1.945], [3.63, 6.178, -3.377], [0.71, 0.936, -1.054], [1.262, -3.678, -3.414], [-1.442, -5.706, -3.386], [-1.678, -2.446, -4.248], [-1.778, -1.144, 4.39], [-0.291, 3.224, 5.691]],
 "forces": [[-0.0299, -0.0007, 0.0246], [-0.0061, -0.0234, 0.0078], [0.0112, 0.019, -0.0143], [0.0006, 0.0157, -0.0332], [0.0084, 0.0121, 0.0143], [0.0155, 0.0079, -0.0438], [-0.0158, -0.0246, 0.0193], [0.0111, -0.0001, -0.0282], [-0.0026, 0.0107, -0.0056], [-0.0078, -0.0167, 0.0166], [-0.0041, -0.007, 0.0343], [0.0378, 0.0009, -0.0067], [-0.0014, 0.0005, -0.0019], [-0.0082, 0.0048, -0.0092], [-0.0038, -0.0051, 0.0026], [-0.0049, 0.0062, 0.0232]],
 "work": [[0.0007], [-0.0001], [0.0005], [0.0007], [0.0003], [0.0006], [0.0009], [0.0004], [0.0], [0.001], [0.0012], [0.0013], [0.0], [0.0004], [0.0001], [0.0006]]}

Sum of the work: 0.0087 hartree. Energy above the relaxed shape: 0.0086 hartree